Calculated torsional profiles (gas phase, the rest relaxed at each angle, atoms numbered as in the SMILES, hydrogens last, ±0.1 kcal/mol):

Cc1cccc([C@@H]2CO2)c1

C5-C6-C7-C8 angle (degrees),relative energy (kcal/mol)
-120,0.1
-60,2.2
0,1.9
60,0.2
120,2.2
180,1.9

[SiH3]/C=C/S

C2-C3-S4-H10 angle (degrees),relative energy (kcal/mol)
-120,2.2
-60,3.2
0,0.0
60,3.2
120,2.2
180,0.2